Deprotonation enthalpies, calculated (isolated molecules, 298.15 K, ±0.02 eV)

**CSC1CCN(c2ccccc2)C(=O)C1**

ion formed,atom,deprotonation enthalpy (eV)
CSC1[CH-]C(=O)N(c2ccccc2)CC1,C,15.511

**COC(=O)CC(=O)CBr**

ion formed,atom,deprotonation enthalpy (eV)
COC(=O)[CH-]C(=O)CBr,C,14.549
COC(=O)CC(=O)[CH-]Br,C,15.204